## Binding of pairs of molecules, computed (isolated molecules, best geometry found, against the relaxed molecules far apart, ±0.1 kcal/mol)

pair	energy gained on contact (kcal/mol)	closest contact
CC#COC with water, O	5.0	C···H 2.32 Å
fluoromethane, CF with benzonitrile, N#Cc1ccccc1	3.8	F···H 2.30 Å
FCCl with furan, c1ccoc1	3.3	H···C 2.77 Å
ethanol, CCO with water, O	6.2	O···H 1.90 Å